**Conformers (calculated, gas phase, atoms numbered as in the SMILES, hydrogens last, ±0.4 kJ/mol)**

**CC[C@@]1(C(=O)O/N=C\[C@]2(N)CCCCS2)CNSC1**

| conformer | shape | ΔE (kJ/mol) |
| --- | --- | --- |
| 1 | C1-C2-C3-C4 -57°; C2-C3-C4-O5 130°; C3-C4-O6-N7 -180°; C4-O6-N7-C8 -174°; N7-C8-C9-N10 -52°; C8 on C9 equatorial; N10 on C9 axial | 0.00 |
| 2 | C1-C2-C3-C4 -54°; C2-C3-C4-O5 110°; C3-C4-O6-N7 170°; C4-O6-N7-C8 113°; N7-C8-C9-N10 -179°; C8 on C9 equatorial; N10 on C9 axial | 2.13 |
| 3 | C1-C2-C3-C4 -175°; C2-C3-C4-O5 -84°; C3-C4-O6-N7 -171°; C4-O6-N7-C8 -179°; N7-C8-C9-N10 -179°; C8 on C9 equatorial; N10 on C9 axial | 16.54 |
| 4 | C1-C2-C3-C4 -48°; C2-C3-C4-O5 120°; C3-C4-O6-N7 -1°; C4-O6-N7-C8 -177°; N7-C8-C9-N10 56°; C8 on C9 equatorial; N10 on C9 axial | 24.38 |

**CC(=O)C/C=C/C#N**

| conformer | shape | ΔE (kJ/mol) |
| --- | --- | --- |
| 1 | C1-C2-C4-C5 -178°; C2-C4-C5-C6 129° | 0.00 |
| 2 | C1-C2-C4-C5 98°; C2-C4-C5-C6 -119° | 2.11 |
| 3 | C1-C2-C4-C5 47°; C2-C4-C5-C6 113° | 2.95 |
| 4 | C1-C2-C4-C5 -161°; C2-C4-C5-C6 -3° | 4.70 |
| 5 | C1-C2-C4-C5 -120°; C2-C4-C5-C6 -16° | 5.61 |

**C=CCCOC(=N)CC=O**

| conformer | shape | ΔE (kJ/mol) |
| --- | --- | --- |
| 1 | C1-C2-C3-C4 119°; C2-C3-C4-O5 -65°; C3-C4-O5-C6 174°; C4-O5-C6-N7 2°; O5-C6-C8-C9 63° | 0.00 |
| 2 | C1-C2-C3-C4 114°; C2-C3-C4-O5 178°; C3-C4-O5-C6 -83°; C4-O5-C6-N7 0°; O5-C6-C8-C9 178°; hydrogen bond N7-H···O10 2.07 Å | 1.16 |
| 3 | C1-C2-C3-C4 117°; C2-C3-C4-O5 64°; C3-C4-O5-C6 -179°; C4-O5-C6-N7 1°; O5-C6-C8-C9 68° | 1.27 |
| 4 | C1-C2-C3-C4 -118°; C2-C3-C4-O5 -178°; C3-C4-O5-C6 180°; C4-O5-C6-N7 -1°; O5-C6-C8-C9 -180°; hydrogen bond N7-H···O10 2.08 Å | 1.39 |
| 5 | C1-C2-C3-C4 -117°; C2-C3-C4-O5 -177°; C3-C4-O5-C6 179°; C4-O5-C6-N7 -1°; O5-C6-C8-C9 -68° | 1.41 |

**O=[N+]([O-])c1ccc(C/C=C/Br)cc1**

| conformer | shape | ΔE (kJ/mol) |
| --- | --- | --- |
| 1 | O1-N2-C4-C5 0°; C6-C7-C8-C9 89°; C7-C8-C9-C10 0° | 0.00 |
| 2 | O1-N2-C4-C5 -1°; C6-C7-C8-C9 129°; C7-C8-C9-C10 117° | 0.14 |

**O=CN(CCc1ccccc1)CC(F)F**

| conformer | shape | ΔE (kJ/mol) |
| --- | --- | --- |
| 1 | O1-C2-N3-C4 -178°; C2-N3-C4-C5 97°; N3-C4-C5-C6 -63°; C4-C5-C6-C7 94°; C2-N3-C12-C13 83° | 0.00 |
| 2 | O1-C2-N3-C4 179°; C2-N3-C4-C5 90°; N3-C4-C5-C6 59°; C4-C5-C6-C7 -96°; C2-N3-C12-C13 81° | 1.43 |
| 3 | O1-C2-N3-C4 4°; C2-N3-C4-C5 -74°; N3-C4-C5-C6 -61°; C4-C5-C6-C7 -74°; C2-N3-C12-C13 94° | 2.22 |
| 4 | O1-C2-N3-C4 1°; C2-N3-C4-C5 79°; N3-C4-C5-C6 57°; C4-C5-C6-C7 -97°; C2-N3-C12-C13 97° | 4.59 |
| 5 | O1-C2-N3-C4 177°; C2-N3-C4-C5 111°; N3-C4-C5-C6 -178°; C4-C5-C6-C7 85°; C2-N3-C12-C13 -74° | 5.52 |

**C[S@@](=O)C[SiH2]CCO**

| conformer | shape | ΔE (kJ/mol) |
| --- | --- | --- |
| 1 | C1-S2-C4-Si5 -58°; S2-C4-Si5-C6 -40°; C4-Si5-C6-C7 -67°; Si5-C6-C7-O8 45°; C6-C7-O8-H20 53°; hydrogen bond O8-H···O3 1.87 Å | 0.00 |
| 2 | C1-S2-C4-Si5 -79°; S2-C4-Si5-C6 -66°; C4-Si5-C6-C7 -32°; Si5-C6-C7-O8 -50°; C6-C7-O8-H20 -176° | 13.41 |
| 3 | C1-S2-C4-Si5 -156°; S2-C4-Si5-C6 -44°; C4-Si5-C6-C7 -77°; Si5-C6-C7-O8 51°; C6-C7-O8-H20 179° | 18.62 |
| 4 | C1-S2-C4-Si5 74°; S2-C4-Si5-C6 53°; C4-Si5-C6-C7 78°; Si5-C6-C7-O8 -51°; C6-C7-O8-H20 -177° | 21.48 |
| 5 | C1-S2-C4-Si5 -174°; S2-C4-Si5-C6 62°; C4-Si5-C6-C7 48°; Si5-C6-C7-O8 171°; C6-C7-O8-H20 165° | 22.67 |